Computed conformers (isolated molecules, atoms numbered as in the SMILES, hydrogens last, from a machine-learned potential, ±0.1 kcal/mol):

C[C@@H]1C=C[C@@H](CC#N)C=C1

{"conformer": "1", "shape": "C4-C5-C6-C7 -175°", "energy_above_the_lowest_kcal_per_mol": 0.00}
{"conformer": "2", "shape": "C4-C5-C6-C7 63°", "energy_above_the_lowest_kcal_per_mol": 0.30}

C=CCC(=O)/C=C/CCc1ccccc1

{"conformer": "1", "shape": "C1-C2-C3-C4 -125°; C2-C3-C4-O5 -98°; C3-C4-C6-C7 -6°; C6-C7-C8-C9 -122°; C7-C8-C9-C10 -58°", "energy_above_the_lowest_kcal_per_mol": 0.00}
{"conformer": "2", "shape": "C1-C2-C3-C4 -116°; C2-C3-C4-O5 -114°; C3-C4-C6-C7 -172°; C6-C7-C8-C9 -102°; C7-C8-C9-C10 65°", "energy_above_the_lowest_kcal_per_mol": 0.08}
{"conformer": "3", "shape": "C1-C2-C3-C4 128°; C2-C3-C4-O5 8°; C3-C4-C6-C7 0°; C6-C7-C8-C9 116°; C7-C8-C9-C10 -64°", "energy_above_the_lowest_kcal_per_mol": 0.69}
{"conformer": "4", "shape": "C1-C2-C3-C4 -128°; C2-C3-C4-O5 -5°; C3-C4-C6-C7 4°; C6-C7-C8-C9 119°; C7-C8-C9-C10 -62°", "energy_above_the_lowest_kcal_per_mol": 0.70}
{"conformer": "5", "shape": "C1-C2-C3-C4 -126°; C2-C3-C4-O5 -6°; C3-C4-C6-C7 1°; C6-C7-C8-C9 118°; C7-C8-C9-C10 -179°", "energy_above_the_lowest_kcal_per_mol": 0.87}